## Calculated isomers (gas phase, 298.15 K)

### C14H10N8O (±0.3 kcal/mol)

isomer: relative enthalpy (kcal/mol)
c1cc(Nc2ccnc(/N=N\c3cnno3)n2)c2cc[nH]c2c1: 6.8
c1cc(Nc2ccnc(/N=N/c3cnno3)n2)c2cc[nH]c2c1: 0.0

### C7H13Br (±0.18 kcal/mol)

CC(C)(C)C/C=C/Br: 0.6
CC(C)(C)C/C=C\Br: 0.0

### C6H5F2NO (±0.2 kcal/mol)

C#C/C=N\C(=O)CC(F)F: 0.4
C#C/C=N/C(=O)CC(F)F: 0.0

### C11H13FO (±0.2 kcal/mol)

O/C(=C/CF)CCc1ccccc1: 0.8
O/C(=C\CF)CCc1ccccc1: 0.0

### C7H9FN2O (±0.2 kcal/mol)

C[C@@H]1Cc2nonc2C[C@H]1F: 0.4
C[C@@H]1Cc2nonc2C[C@@H]1F: 0.0

### C12H9F2NO3 (±0.8 kcal/mol)

C=C/C=C(/C(=O)C(F)F)c1ccc([N+](=O)[O-])cc1: 95.6
N#Cc1ccc(CC(=O)OC(=O)CC(F)F)cc1: 0.0

### C14H31NO2Si (±0.8 kcal/mol)

CC(C)C[C@@H](C)C[Si](C)(C)[C@@]1(CO)CNCOC1: 3.9
CC[Si@@](C)(CC(C)(C)C)N1COCC[C@H](OC)C1: 0.0

### C10H16N2O4S (±0.3 kcal/mol)

CO[C@@H]1NCCC[C@@H]1S(=O)(=O)c1occc1N: 0.1
CO[C@@H]1NCCC[C@H]1S(=O)(=O)c1occc1N: 0.0